Calculated torsional profiles of S/C=C/Br (isolated molecules, the rest relaxed at each angle, atoms numbered as in the SMILES, hydrogens last, from a machine-learned potential, ±0.4 kJ/mol)

H5-S1-C2-C3 angle (degrees),energy (kJ/mol)
-150,0
-120,1
-90,5
-60,7
-30,3
0,0
30,3
60,7
90,5
120,1
150,0
180,2